**Reaction enthalpies from bond strengths (computed, gas phase, 298.15 K, bond dissociation enthalpies in kJ/mol, ±2 kJ/mol)**

N#Cc1cscc1-c1ccccc1 + hydrogen sulfide, S -> Sc1cscc1-c1ccccc1 + hydrogen cyanide, C#N; broken C-C in N#Cc1cscc1-c1ccccc1 567.6, S-H in hydrogen sulfide, S 380.5; formed C-S in Sc1cscc1-c1ccccc1 373.5, C-H in hydrogen cyanide, C#N 528.3; ΔH 948.1 - 901.8 = 46.3 kJ/mol

OC(Cl)c1ccncc1 + hydrogen chloride, Cl -> OC(Cl)Cl + pyridine, c1ccncc1; broken C-C in OC(Cl)c1ccncc1 409.7, Cl-H in hydrogen chloride, Cl 431.1; formed C-Cl in OC(Cl)Cl 331.4, C-H in pyridine, c1ccncc1 468.2; ΔH 840.8 - 799.6 = 41.2 kJ/mol